Calculated bond dissociation enthalpy by substituent (isolated molecules, 298.15 K, from a machine-learned potential, ±0.03 eV)

substituent	molecule	product	bond dissociation enthalpy (eV)
acetamido	CC(=O)Nc1cccc(NC(=O)CN(C)C)c1	CC(=O)Nc1cccc(N[C]=O)c1 + [CH2]N(C)C	3.565
mercapto	CN(C)CC(=O)Nc1cccc(S)c1	[CH2]N(C)C + O=[C]Nc1cccc(S)c1	3.577
nitro	CN(C)CC(=O)Nc1cccc([N+](=O)[O-])c1	[CH2]N(C)C + O=[C]Nc1cccc([N+](=O)[O-])c1	3.615
trifluoromethyl	CN(C)CC(=O)Nc1cccc(C(F)(F)F)c1	[CH2]N(C)C + O=[C]Nc1cccc(C(F)(F)F)c1	3.596
carbamoyl	CN(C)CC(=O)Nc1cccc(C(N)=O)c1	[CH2]N(C)C + NC(=O)c1cccc(N[C]=O)c1	3.590
methylthio	CSc1cccc(NC(=O)CN(C)C)c1	CSc1cccc(N[C]=O)c1 + [CH2]N(C)C	3.569
ethynyl	C#Cc1cccc(NC(=O)CN(C)C)c1	C#Cc1cccc(N[C]=O)c1 + [CH2]N(C)C	3.574
tert-butyl	CN(C)CC(=O)Nc1cccc(C(C)(C)C)c1	[CH2]N(C)C + CC(C)(C)c1cccc(N[C]=O)c1	3.554